**Calculated reaction enthalpies from bond strengths (gas phase, 298.15 K, bond dissociation enthalpies in kJ/mol, from a machine-learned potential, ±2 kJ/mol)**

CC(=O)NCSCCO + water (O) → ethylene glycol (OCCO) + CC(=O)NCS; broken C-S in CC(=O)NCSCCO 324, O-H in water (O) 496; formed C-O in ethylene glycol (OCCO) 400, S-H in CC(=O)NCS 370; ΔH 820 - 770 = 50 kJ/mol

CC(=O)NC(C)CO + hydrogen fluoride (F) → CC(F)CO + acetamide (CC(N)=O); broken C-N in CC(=O)NC(C)CO 409, F-H in hydrogen fluoride (F) 570; formed C-F in CC(F)CO 486, N-H in acetamide (CC(N)=O) 467; ΔH 979 - 953 = 26 kJ/mol

CC(C)(C)CCCCO + chloromethane (CCl) → ethanol (CCO) + CC(C)(C)CCCCl; broken C-C in CC(C)(C)CCCCO 361, C-Cl in chloromethane (CCl) 350; formed C-C in ethanol (CCO) 364, C-Cl in CC(C)(C)CCCCl 357; ΔH 711 - 721 = -10 kJ/mol